## Computed reaction thermochemistry (isolated molecules, 298.15 K, ±0.6 kcal/mol)

| reaction | reaction enthalpy (kcal/mol) |
| --- | --- |
| C=CCC=NCCC + hydrogen chloride, Cl ⇌ CCCN=CCCCCl | -16.6 |
| C=CCC=NCCC + chlorine, ClCl ⇌ C=CC(Cl)C=NCCC + hydrogen chloride, Cl | -28.6 |
| C=CCC=NCCC + hydrogen chloride, Cl ⇌ CCCN=CCC(C)Cl | -17.1 |
| C=CCC=NCCC + water, O ⇌ CCCN=CCCCO | -10.9 |
| C=CCC=NCS + chlorine, ClCl ⇌ C=CC(Cl)C=NCS + hydrogen chloride, Cl | -28.3 |
| C=CCC=NCS + 1,3-butadiene, C=CC=C ⇌ SCN=CCC1CC=CCC1 | -40.5 |
| C=CCC=NCS + hydrogen, [H][H] ⇌ CCCC=NCS | -30.6 |
| C=CCC=NCS + hydrogen chloride, Cl ⇌ CC(Cl)CC=NCS | -18.1 |